# Calculated conformers (gas phase, atoms numbered as in the SMILES, hydrogens last, ±0.4 kJ/mol)

## O[C@@H]1CCC[C@@H](O)N1

conformer,shape,ΔE (kJ/mol)
1,H9-O1-C2-C3 66°; C5-C6-O7-H18 -173°; O1 on C2 equatorial; O7 on C6 axial,0.0
2,H9-O1-C2-C3 172°; C5-C6-O7-H18 177°; O1 on C2 axial; O7 on C6 equatorial,4.0
3,H9-O1-C2-C3 -76°; C5-C6-O7-H18 -174°; O1 on C2 equatorial; O7 on C6 axial,11.2
4,H9-O1-C2-C3 -82°; C5-C6-O7-H18 -62°; O1 on C2 equatorial; O7 on C6 axial,12.5
5,H9-O1-C2-C3 168°; C5-C6-O7-H18 -49°; O1 on C2 axial; O7 on C6 equatorial,15.2

## O[C@@H]1CCC[C@H](O)N1

conformer,shape,ΔE (kJ/mol)
1,H9-O1-C2-C3 68°; C5-C6-O7-H18 -68°; O1 on C2 equatorial; O7 on C6 equatorial,0.0
2,H9-O1-C2-C3 173°; C5-C6-O7-H18 -173°; O1 on C2 equatorial; O7 on C6 equatorial,1.5
3,H9-O1-C2-C3 77°; C5-C6-O7-H18 -175°; O1 on C2 axial; O7 on C6 axial; hydrogen bond O1-H···O7 2.15 Å,10.0
4,H9-O1-C2-C3 -72°; C5-C6-O7-H18 -69°; O1 on C2 equatorial; O7 on C6 equatorial,11.5
5,H9-O1-C2-C3 -44°; C5-C6-O7-H18 -172°; O1 on C2 equatorial; O7 on C6 equatorial,14.7

## O=C(Nc1cc(CO)cs1)Nc1nscc1Cl

conformer,shape,ΔE (kJ/mol)
1,O1-C2-N3-C4 0°; C2-N3-C4-C5 -180°; C5-C6-C7-O8 57°; C6-C7-O8-H22 53°; O1-C2-N11-C12 -179°; hydrogen bond N3-H···N13 1.92 Å,0.0
2,O1-C2-N3-C4 0°; C2-N3-C4-C5 180°; C5-C6-C7-O8 163°; C6-C7-O8-H22 -57°; O1-C2-N11-C12 179°; hydrogen bond N3-H···N13 1.93 Å,3.1
3,O1-C2-N3-C4 0°; C2-N3-C4-C5 2°; C5-C6-C7-O8 61°; C6-C7-O8-H22 50°; O1-C2-N11-C12 180°; hydrogen bond N3-H···N13 1.91 Å,5.7
4,O1-C2-N3-C4 0°; C2-N3-C4-C5 -180°; C5-C6-C7-O8 -50°; C6-C7-O8-H22 173°; O1-C2-N11-C12 -180°; hydrogen bond N3-H···N13 1.93 Å,6.4
5,O1-C2-N3-C4 0°; C2-N3-C4-C5 2°; C5-C6-C7-O8 -179°; C6-C7-O8-H22 -178°; O1-C2-N11-C12 179°; hydrogen bond N3-H···N13 1.91 Å,7.8

## C=CO[C@@H](/C=C\C#CC)c1ccc(C)cc1

conformer,shape,ΔE (kJ/mol)
1,C1-C2-O3-C4 0°; C2-O3-C4-C5 76°; O3-C4-C5-C6 -134°; O3-C4-C10-C11 -20°,0.0
2,C1-C2-O3-C4 1°; C2-O3-C4-C5 75°; O3-C4-C5-C6 -135°; O3-C4-C10-C11 163°,0.2
3,C1-C2-O3-C4 3°; C2-O3-C4-C5 164°; O3-C4-C5-C6 -135°; O3-C4-C10-C11 153°,0.8
4,C1-C2-O3-C4 -171°; C2-O3-C4-C5 70°; O3-C4-C5-C6 -122°; O3-C4-C10-C11 174°,6.2
5,C1-C2-O3-C4 173°; C2-O3-C4-C5 171°; O3-C4-C5-C6 -137°; O3-C4-C10-C11 -29°,6.3

## S/C=C/C=C\C=C/c1ccccc1

conformer,shape,ΔE (kJ/mol)
1,H14-S1-C2-C3 1°; C2-C3-C4-C5 179°; C4-C5-C6-C7 173°; C6-C7-C8-C9 143°,0.0
2,H14-S1-C2-C3 168°; C2-C3-C4-C5 179°; C4-C5-C6-C7 173°; C6-C7-C8-C9 -38°,1.2
3,H14-S1-C2-C3 5°; C2-C3-C4-C5 172°; C4-C5-C6-C7 -44°; C6-C7-C8-C9 145°,9.2
4,H14-S1-C2-C3 158°; C2-C3-C4-C5 -171°; C4-C5-C6-C7 46°; C6-C7-C8-C9 -143°,11.7

## N#Cc1cc(C=O)on1

conformer,shape,ΔE (kJ/mol)
1,C4-C5-C6-O7 0°,0.0
2,C4-C5-C6-O7 179°,5.8